**Effects of one substituent (calculated, gas phase, 298.15 K, from a machine-learned potential, ±0.4 kcal/mol)**

**Bond dissociation enthalpy**

substituent	molecule	product	bond dissociation enthalpy (kcal/mol)
4-methylphenyl	CCc1ccc(C)cc1	C[CH]c1ccc(C)cc1 + [H]	87.2
methylsulfinyl	CCS(C)=O	C[CH]S(C)=O + [H]	98.3
hydroxymethyl	CCCO	C[CH]CO + [H]	99.0
phosphono	CCP(=O)(O)O	C[CH]P(=O)(O)O + [H]	99.4
methoxymethyl	CCCOC	C[CH]COC + [H]	99.7

**Deprotonation enthalpy**

substituent	molecule	product	deprotonation enthalpy (kcal/mol)
methylsulfonyl	CS(=O)(=O)CC(=O)CC#N	CS(=O)(=O)[CH-]C(=O)CC#N	327.2
ethynyl	C#CCC(=O)CC#N	C#C[CH-]C(=O)CC#N	335.9
methylthio	CSCC(=O)CC#N	CS[CH-]C(=O)CC#N	343.1
fluoro	N#CCC(=O)CF	N#CCC(=O)[CH-]F	350.4
methyl	CCC(=O)CC#N	C[CH-]C(=O)CC#N	353.0